Electron affinities of radicals (computed, isolated molecules, 298.15 K, ±0.5 kcal/mol)

radical: anion, electron affinity (kcal/mol)
- COC(=O)N1CC[N]CC1: COC(=O)N1CC[N-]CC1, 26.6
- CON1CCN(C([O])=O)CC1: CON1CCN(C(=O)[O-])CC1, 79.9
- CON1CCN(C([NH])=O)CC1: CON1CCN(C([NH-])=O)CC1, 63.7
- CON1CCN(C[NH])CC1: CON1CCN(C[NH-])CC1, 26.6
- CON1CCN(C[O])CC1: CON1CCN(C[O-])CC1, 51.2
- CON1CCN([N]C(C)=O)CC1: CON1CCN([N-]C(C)=O)CC1, 46.5
- [CH2]C(=O)NN1CCN(OC)CC1: [CH2-]C(=O)NN1CCN(OC)CC1, 40.7